Conformers of O=C1N[C@@H](CCl)[C@H]1c1ccco1 (computed, isolated molecules, atoms numbered as in the SMILES, hydrogens last, from a machine-learned potential, ±0.004 eV)

{"conformer": "1", "shape": "N3-C4-C5-Cl6 -67°; C4-C7-C8-C9 106°", "relative_energy_ev": 0.000}
{"conformer": "2", "shape": "N3-C4-C5-Cl6 -70°; C4-C7-C8-C9 -119°", "relative_energy_ev": 0.045}
{"conformer": "3", "shape": "N3-C4-C5-Cl6 180°; C4-C7-C8-C9 86°", "relative_energy_ev": 0.074}
{"conformer": "4", "shape": "N3-C4-C5-Cl6 175°; C4-C7-C8-C9 -125°", "relative_energy_ev": 0.081}